# Conformers (computed, isolated molecules, atoms numbered as in the SMILES, hydrogens last, ±0.004 eV)

## N[C@@]1(S(N)(=O)=O)O[C@@]1(F)OC(=O)c1nc[nH]n1

{"conformer": "1", "shape": "H18-N1-C2-S3 -30°; N1-C2-S3-N4 160°; C2-S3-N4-H20 69°; O7-C8-O10-C11 139°; C8-O10-C11-O12 -5°; hydrogen bond N1-H···O12 2.27 Å", "delta_e_ev": 0.000}
{"conformer": "2", "shape": "H18-N1-C2-S3 127°; N1-C2-S3-N4 156°; C2-S3-N4-H20 -62°; O7-C8-O10-C11 -64°; C8-O10-C11-O12 -5°", "delta_e_ev": 0.038}
{"conformer": "3", "shape": "H18-N1-C2-S3 -31°; N1-C2-S3-N4 -80°; C2-S3-N4-H20 -105°; O7-C8-O10-C11 140°; C8-O10-C11-O12 -5°; hydrogen bond N1-H···O12 2.30 Å", "delta_e_ev": 0.096}
{"conformer": "4", "shape": "H18-N1-C2-S3 172°; N1-C2-S3-N4 -76°; C2-S3-N4-H20 107°; O7-C8-O10-C11 -66°; C8-O10-C11-O12 -7°", "delta_e_ev": 0.101}

## N[C@@]1(S)CNC[C@@H](NC(=O)C2CCCCC2)C1

{"conformer": "1", "shape": "H18-N1-C2-S3 -54°; N1-C2-S3-H20 -52°; C6-C7-N8-C9 -164°; C7-N8-C9-O10 4°; N8-C9-C11-C12 110°; N1 on C2 axial; S3 on C2 equatorial; N8 on C7 axial; C9 on C11 equatorial", "delta_e_ev": 0.000}
{"conformer": "2", "shape": "H18-N1-C2-S3 174°; N1-C2-S3-H20 52°; C6-C7-N8-C9 -161°; C7-N8-C9-O10 5°; N8-C9-C11-C12 -57°; N1 on C2 equatorial; S3 on C2 axial; N8 on C7 equatorial; C9 on C11 equatorial", "delta_e_ev": 0.077}
{"conformer": "3", "shape": "H18-N1-C2-S3 -63°; N1-C2-S3-H20 -45°; C6-C7-N8-C9 -158°; C7-N8-C9-O10 -177°; N8-C9-C11-C12 88°; N1 on C2 axial; S3 on C2 equatorial; N8 on C7 axial; C9 on C11 equatorial", "delta_e_ev": 0.153}
{"conformer": "4", "shape": "H18-N1-C2-S3 -60°; N1-C2-S3-H20 70°; C6-C7-N8-C9 -152°; C7-N8-C9-O10 -173°; N8-C9-C11-C12 83°; N1 on C2 equatorial; S3 on C2 axial; N8 on C7 equatorial; C9 on C11 equatorial", "delta_e_ev": 0.191}

## N[C@@]1(SCC(=O)Nc2ncco2)CS[C@@H]([C@@H](F)c2nnon2)C1

{"conformer": "1", "shape": "H24-N1-C2-S3 70°; N1-C2-S3-C4 -53°; C2-S3-C4-C5 67°; S3-C4-C5-O6 -137°; C4-C5-N7-C8 -160°", "delta_e_ev": 0.000}
{"conformer": "2", "shape": "H24-N1-C2-S3 -71°; N1-C2-S3-C4 83°; C2-S3-C4-C5 -65°; S3-C4-C5-O6 96°; C4-C5-N7-C8 0°", "delta_e_ev": 0.007}
{"conformer": "3", "shape": "H24-N1-C2-S3 -59°; N1-C2-S3-C4 165°; C2-S3-C4-C5 66°; S3-C4-C5-O6 -103°; C4-C5-N7-C8 6°", "delta_e_ev": 0.035}
{"conformer": "4", "shape": "H24-N1-C2-S3 -168°; N1-C2-S3-C4 -43°; C2-S3-C4-C5 163°; S3-C4-C5-O6 102°; C4-C5-N7-C8 -7°; hydrogen bond N1-H···N9 2.26 Å", "delta_e_ev": 0.144}
{"conformer": "5", "shape": "H24-N1-C2-S3 -52°; N1-C2-S3-C4 -72°; C2-S3-C4-C5 57°; S3-C4-C5-O6 -111°; C4-C5-N7-C8 -171°", "delta_e_ev": 0.197}

## N[C@@]1(SCC(=O)Nc2ncco2)CS[C@@H]([C@H](F)c2nnon2)C1

{"conformer": "1", "shape": "H24-N1-C2-S3 59°; N1-C2-S3-C4 -166°; C2-S3-C4-C5 72°; S3-C4-C5-O6 -150°; C4-C5-N7-C8 -160°", "delta_e_ev": 0.000}
{"conformer": "2", "shape": "H24-N1-C2-S3 73°; N1-C2-S3-C4 -41°; C2-S3-C4-C5 -61°; S3-C4-C5-O6 117°; C4-C5-N7-C8 161°", "delta_e_ev": 0.049}
{"conformer": "3", "shape": "H24-N1-C2-S3 -71°; N1-C2-S3-C4 82°; C2-S3-C4-C5 -63°; S3-C4-C5-O6 102°; C4-C5-N7-C8 9°", "delta_e_ev": 0.093}
{"conformer": "4", "shape": "H24-N1-C2-S3 48°; N1-C2-S3-C4 84°; C2-S3-C4-C5 -65°; S3-C4-C5-O6 96°; C4-C5-N7-C8 -1°", "delta_e_ev": 0.116}
{"conformer": "5", "shape": "H24-N1-C2-S3 -165°; N1-C2-S3-C4 73°; C2-S3-C4-C5 -58°; S3-C4-C5-O6 114°; C4-C5-N7-C8 -7°", "delta_e_ev": 0.117}

## N[C@@]1(SCC(=O)Nc2ncco2)CS[C@H]([C@@H](F)c2nnon2)C1

{"conformer": "1", "shape": "H24-N1-C2-S3 -74°; N1-C2-S3-C4 59°; C2-S3-C4-C5 -66°; S3-C4-C5-O6 134°; C4-C5-N7-C8 162°", "delta_e_ev": 0.000}
{"conformer": "2", "shape": "H24-N1-C2-S3 86°; N1-C2-S3-C4 -40°; C2-S3-C4-C5 -59°; S3-C4-C5-O6 106°; C4-C5-N7-C8 172°; hydrogen bond N1-H···O6 2.26 Å", "delta_e_ev": 0.022}
{"conformer": "3", "shape": "H24-N1-C2-S3 57°; N1-C2-S3-C4 -163°; C2-S3-C4-C5 -63°; S3-C4-C5-O6 109°; C4-C5-N7-C8 9°", "delta_e_ev": 0.058}
{"conformer": "4", "shape": "H24-N1-C2-S3 -64°; N1-C2-S3-C4 -94°; C2-S3-C4-C5 67°; S3-C4-C5-O6 -16°; C4-C5-N7-C8 1°; hydrogen bond N1-H···O6 2.08 Å", "delta_e_ev": 0.060}
{"conformer": "5", "shape": "H24-N1-C2-S3 -73°; N1-C2-S3-C4 59°; C2-S3-C4-C5 169°; S3-C4-C5-O6 101°; C4-C5-N7-C8 -7°", "delta_e_ev": 0.071}

## N[C@@]1(SCC(=O)Nc2ncco2)CS[C@H]([C@H](F)c2nnon2)C1

{"conformer": "1", "shape": "H24-N1-C2-S3 -176°; N1-C2-S3-C4 -57°; C2-S3-C4-C5 -91°; S3-C4-C5-O6 108°; C4-C5-N7-C8 -1°", "delta_e_ev": 0.000}
{"conformer": "2", "shape": "H24-N1-C2-S3 86°; N1-C2-S3-C4 -38°; C2-S3-C4-C5 -61°; S3-C4-C5-O6 100°; C4-C5-N7-C8 172°; hydrogen bond N1-H···O6 2.23 Å", "delta_e_ev": 0.076}
{"conformer": "3", "shape": "H24-N1-C2-S3 66°; N1-C2-S3-C4 62°; C2-S3-C4-C5 -166°; S3-C4-C5-O6 -1°; C4-C5-N7-C8 1°", "delta_e_ev": 0.078}
{"conformer": "4", "shape": "H24-N1-C2-S3 -60°; N1-C2-S3-C4 175°; C2-S3-C4-C5 162°; S3-C4-C5-O6 97°; C4-C5-N7-C8 -6°", "delta_e_ev": 0.084}
{"conformer": "5", "shape": "H24-N1-C2-S3 71°; N1-C2-S3-C4 -77°; C2-S3-C4-C5 64°; S3-C4-C5-O6 -93°; C4-C5-N7-C8 -177°; hydrogen bond N1-H···O6 2.17 Å", "delta_e_ev": 0.085}